Conformers of O=C(O)N(O)Oc1ccccc1, calculated (gas phase, atoms numbered as in the SMILES, hydrogens last, ±0.4 kJ/mol)

conformer	shape	energy above the lowest (kJ/mol)
1	O1-C2-O3-H13 -172°; O1-C2-N4-O5 17°; C2-N4-O5-H14 10°; C2-N4-O6-C7 153°; N4-O6-C7-C8 11°; hydrogen bond O5-H···O1 2.01 Å	0.0
2	O1-C2-O3-H13 1°; O1-C2-N4-O5 -5°; C2-N4-O5-H14 -26°; C2-N4-O6-C7 -149°; N4-O6-C7-C8 171°	0.4
3	O1-C2-O3-H13 -173°; O1-C2-N4-O5 160°; C2-N4-O5-H14 143°; C2-N4-O6-C7 -142°; N4-O6-C7-C8 -159°; hydrogen bond O3-H···O5 1.90 Å	4.1
4	O1-C2-O3-H13 0°; O1-C2-N4-O5 -28°; C2-N4-O5-H14 132°; C2-N4-O6-C7 -144°; N4-O6-C7-C8 11°	5.7